Reaction enthalpies from bond strengths, calculated (isolated molecules, 298.15 K, bond dissociation enthalpies in kcal/mol, from a machine-learned potential, ±0.6 kcal/mol)

COCC(=O)Nc1cccc(C=O)c1 + [H][H] (hydrogen) -> O=Cc1cccc(NC(=O)CO)c1 + C (methane); broken O-C in COCC(=O)Nc1cccc(C=O)c1 84.2, H-H in [H][H] (hydrogen) 104.1; formed O-H in O=Cc1cccc(NC(=O)CO)c1 105.3, C-H in C (methane) 104.7; ΔH 188.3 - 210.0 = -21.7 kcal/mol

CS(=O)(=O)CCC[N+](=O)[O-] + C (methane) -> CC(C[N+](=O)[O-])CS(C)(=O)=O + [H][H] (hydrogen); broken C-H in CS(=O)(=O)CCC[N+](=O)[O-] 97.4, C-H in C (methane) 104.7; formed C-C in CC(C[N+](=O)[O-])CS(C)(=O)=O 87.2, H-H in [H][H] (hydrogen) 104.1; ΔH 202.1 - 191.3 = 10.8 kcal/mol